**Conformers (calculated, isolated molecules, atoms numbered as in the SMILES, hydrogens last, machine-learned potential, ±0.1 kcal/mol)**

**C/N=C(\CN(C)C)C(F)F**

conformer: shape | ΔE (kcal/mol)
- 1: N2-C3-C4-N5 59°; C3-C4-N5-C6 65°; N2-C3-C8-F9 121° | 0.00
- 2: N2-C3-C4-N5 124°; C3-C4-N5-C6 -68°; N2-C3-C8-F9 140° | 2.26
- 3: N2-C3-C4-N5 86°; C3-C4-N5-C6 66°; N2-C3-C8-F9 113° | 3.71

**CC(=O)SCC(C)C**

- 1: C1-C2-S4-C5 176°; C2-S4-C5-C6 -82°; S4-C5-C6-C7 171° | 0.00
- 2: C1-C2-S4-C5 179°; C2-S4-C5-C6 -100°; S4-C5-C6-C7 65° | 0.49
- 3: C1-C2-S4-C5 179°; C2-S4-C5-C6 101°; S4-C5-C6-C7 -63° | 0.56
- 4: C1-C2-S4-C5 -178°; C2-S4-C5-C6 178°; S4-C5-C6-C7 172° | 1.40

**CC(=O)NCOc1cccc(-c2ccccc2)c1**

- 1: C1-C2-N4-C5 -174°; C2-N4-C5-O6 118°; N4-C5-O6-C7 -69°; C5-O6-C7-C8 166°; C10-C11-C12-C13 -148° | 0.00
- 2: C1-C2-N4-C5 -179°; C2-N4-C5-O6 -122°; N4-C5-O6-C7 73°; C5-O6-C7-C8 5°; C10-C11-C12-C13 141° | 1.10
- 3: C1-C2-N4-C5 -176°; C2-N4-C5-O6 93°; N4-C5-O6-C7 72°; C5-O6-C7-C8 4°; C10-C11-C12-C13 38° | 2.78
- 4: C1-C2-N4-C5 16°; C2-N4-C5-O6 72°; N4-C5-O6-C7 -176°; C5-O6-C7-C8 174°; C10-C11-C12-C13 38° | 3.64
- 5: C1-C2-N4-C5 -16°; C2-N4-C5-O6 -73°; N4-C5-O6-C7 178°; C5-O6-C7-C8 2°; C10-C11-C12-C13 38° | 3.69

**C=C[C@@H](OC(=O)CC(C)(C)C)Oc1ccccc1**

- 1: C1-C2-C3-O4 115°; C2-C3-O4-C5 -114°; C3-O4-C5-O6 0°; O4-C5-C7-C8 89°; C5-C7-C8-C9 -64° | 0.00
- 2: C1-C2-C3-O4 -121°; C2-C3-O4-C5 -100°; C3-O4-C5-O6 1°; O4-C5-C7-C8 -101°; C5-C7-C8-C9 -68° | 1.34
- 3: C1-C2-C3-O4 9°; C2-C3-O4-C5 -111°; C3-O4-C5-O6 1°; O4-C5-C7-C8 176°; C5-C7-C8-C9 -61° | 1.57
- 4: C1-C2-C3-O4 118°; C2-C3-O4-C5 -164°; C3-O4-C5-O6 8°; O4-C5-C7-C8 96°; C5-C7-C8-C9 -178° | 2.21

**CCONc1nn[nH]c1[C@@H](C[C@@H]1O[C@@H]1C)N(C)C**

- 1: C1-C2-O3-N4 176°; C2-O3-N4-C5 -140°; O3-N4-C5-N6 -131°; N8-C9-C10-C11 -84°; C9-C10-C11-C12 -63° | 0.00
- 2: C1-C2-O3-N4 179°; C2-O3-N4-C5 106°; O3-N4-C5-N6 -73°; N8-C9-C10-C11 87°; C9-C10-C11-C12 -49°; hydrogen bond N4-H···N16 2.28 Å | 0.84
- 3: C1-C2-O3-N4 -180°; C2-O3-N4-C5 106°; O3-N4-C5-N6 -70°; N8-C9-C10-C11 87°; C9-C10-C11-C12 -49°; hydrogen bond N4-H···N16 2.28 Å | 0.87
- 4: C1-C2-O3-N4 -71°; C2-O3-N4-C5 123°; O3-N4-C5-N6 -98°; N8-C9-C10-C11 -84°; C9-C10-C11-C12 -60° | 2.33
- 5: C1-C2-O3-N4 -177°; C2-O3-N4-C5 153°; O3-N4-C5-N6 131°; N8-C9-C10-C11 -38°; C9-C10-C11-C12 -174° | 2.81

**CCONc1nn[nH]c1[C@@H](C[C@H]1O[C@H]1C)N(C)C**

- 1: C1-C2-O3-N4 -180°; C2-O3-N4-C5 109°; O3-N4-C5-N6 -70°; N8-C9-C10-C11 -87°; C9-C10-C11-C12 64° | 0.00
- 2: C1-C2-O3-N4 70°; C2-O3-N4-C5 142°; O3-N4-C5-N6 124°; N8-C9-C10-C11 -68°; C9-C10-C11-C12 -43° | 0.13
- 3: C1-C2-O3-N4 70°; C2-O3-N4-C5 141°; O3-N4-C5-N6 119°; N8-C9-C10-C11 -48°; C9-C10-C11-C12 -170° | 0.73
- 4: C1-C2-O3-N4 -70°; C2-O3-N4-C5 -110°; O3-N4-C5-N6 64°; N8-C9-C10-C11 90°; C9-C10-C11-C12 -49° | 1.60
- 5: C1-C2-O3-N4 -72°; C2-O3-N4-C5 126°; O3-N4-C5-N6 -80°; N8-C9-C10-C11 -93°; C9-C10-C11-C12 61° | 1.92